## Bond lengths and angles (computed, gas phase, atoms numbered as in the SMILES, hydrogens last)

### C(=C\c1cccs1)/c1ccncc1

{"bond": "C1=C2", "length_angstrom": 1.344}
{"bond": "C2-C3", "length_angstrom": 1.447}
{"bond": "C3:C4", "length_angstrom": 1.375}
{"bond": "C4:C5", "length_angstrom": 1.419}
{"bond": "C5:C6", "length_angstrom": 1.366}
{"bond": "C6:S7", "length_angstrom": 1.713}
{"bond": "C1-C8", "length_angstrom": 1.461}
{"bond": "C8:C9", "length_angstrom": 1.398}
{"bond": "C9:C10", "length_angstrom": 1.385}
{"bond": "C10:N11", "length_angstrom": 1.338}
{"bond": "N11:C12", "length_angstrom": 1.334}
{"bond": "C12:C13", "length_angstrom": 1.389}
{"bond": "S7:C3", "length_angstrom": 1.726}
{"bond": "C13:C8", "length_angstrom": 1.395}
{"bond": "C1-H14", "length_angstrom": 1.085}
{"bond": "C2-H15", "length_angstrom": 1.084}
{"bond": "C4-H16", "length_angstrom": 1.080}
{"bond": "C5-H17", "length_angstrom": 1.078}
{"bond": "C6-H18", "length_angstrom": 1.077}
{"bond": "C9-H19", "length_angstrom": 1.080}
{"bond": "C10-H20", "length_angstrom": 1.083}
{"bond": "C12-H21", "length_angstrom": 1.082}
{"bond": "C13-H22", "length_angstrom": 1.082}

{"angle": "C2-C1-C8", "value_degrees": 125.7}
{"angle": "C1-C2-C3", "value_degrees": 125.5}
{"angle": "C2-C3-C4", "value_degrees": 126.3}
{"angle": "C2-C3-S7", "value_degrees": 123.2}
{"angle": "C4-C3-S7", "value_degrees": 110.5}
{"angle": "C3-C4-C5", "value_degrees": 113.2}
{"angle": "C4-C5-C6", "value_degrees": 112.2}
{"angle": "C5-C6-S7", "value_degrees": 111.9}
{"angle": "C6-S7-C3", "value_degrees": 92.2}
{"angle": "C1-C8-C9", "value_degrees": 124.0}
{"angle": "C1-C8-C13", "value_degrees": 119.5}
{"angle": "C9-C8-C13", "value_degrees": 116.5}
{"angle": "C8-C9-C10", "value_degrees": 119.4}
{"angle": "C9-C10-N11", "value_degrees": 124.2}

### COC(=O)[C@]12CC[C@H]1CC[C@@H]2C(=O)O

{"bond": "C1-O2", "length_angstrom": 1.431}
{"bond": "O2-C3", "length_angstrom": 1.347}
{"bond": "C3=O4", "length_angstrom": 1.204}
{"bond": "C3-C5", "length_angstrom": 1.499}
{"bond": "C5-C6", "length_angstrom": 1.561}
{"bond": "C6-C7", "length_angstrom": 1.545}
{"bond": "C7-C8", "length_angstrom": 1.547}
{"bond": "C8-C9", "length_angstrom": 1.526}
{"bond": "C9-C10", "length_angstrom": 1.532}
{"bond": "C10-C11", "length_angstrom": 1.545}
{"bond": "C11-C12", "length_angstrom": 1.504}
{"bond": "C12=O13", "length_angstrom": 1.205}
{"bond": "C12-O14", "length_angstrom": 1.348}
{"bond": "C8-C5", "length_angstrom": 1.561}
{"bond": "C11-C5", "length_angstrom": 1.529}
{"bond": "C1-H15", "length_angstrom": 1.087}
{"bond": "C1-H16", "length_angstrom": 1.087}
{"bond": "C1-H17", "length_angstrom": 1.084}
{"bond": "C6-H18", "length_angstrom": 1.088}
{"bond": "C6-H19", "length_angstrom": 1.089}
{"bond": "C7-H20", "length_angstrom": 1.087}
{"bond": "C7-H21", "length_angstrom": 1.090}
{"bond": "C8-H22", "length_angstrom": 1.086}
{"bond": "C9-H23", "length_angstrom": 1.090}
{"bond": "C9-H24", "length_angstrom": 1.090}
{"bond": "C10-H25", "length_angstrom": 1.091}
{"bond": "C10-H26", "length_angstrom": 1.089}
{"bond": "C11-H27", "length_angstrom": 1.088}
{"bond": "O14-H28", "length_angstrom": 0.966}

{"angle": "C1-O2-C3", "value_degrees": 114.3}
{"angle": "O2-C3-O4", "value_degrees": 123.4}
{"angle": "O2-C3-C5", "value_degrees": 111.3}
{"angle": "O4-C3-C5", "value_degrees": 125.2}
{"angle": "C3-C5-C6", "value_degrees": 111.4}
{"angle": "C3-C5-C8", "value_degrees": 116.5}
{"angle": "C3-C5-C11", "value_degrees": 116.1}
{"angle": "C6-C5-C8", "value_degrees": 89.3}
{"angle": "C6-C5-C11", "value_degrees": 113.4}
{"angle": "C8-C5-C11", "value_degrees": 107.2}
{"angle": "C5-C6-C7", "value_degrees": 90.1}
{"angle": "C6-C7-C8", "value_degrees": 90.4}
{"angle": "C7-C8-C9", "value_degrees": 115.1}
{"angle": "C7-C8-C5", "value_degrees": 90.1}

### CC(C)(C)C/N=C/[SiH3]

{"bond": "C1-C2", "length_angstrom": 1.526}
{"bond": "C2-C3", "length_angstrom": 1.526}
{"bond": "C2-C4", "length_angstrom": 1.526}
{"bond": "C2-C5", "length_angstrom": 1.533}
{"bond": "C5-N6", "length_angstrom": 1.452}
{"bond": "N6=C7", "length_angstrom": 1.276}
{"bond": "C7-Si8", "length_angstrom": 1.875}
{"bond": "C1-H9", "length_angstrom": 1.091}
{"bond": "C1-H10", "length_angstrom": 1.091}
{"bond": "C1-H11", "length_angstrom": 1.091}
{"bond": "C3-H12", "length_angstrom": 1.090}
{"bond": "C3-H13", "length_angstrom": 1.091}
{"bond": "C3-H14", "length_angstrom": 1.092}
{"bond": "C4-H15", "length_angstrom": 1.091}
{"bond": "C4-H16", "length_angstrom": 1.091}
{"bond": "C4-H17", "length_angstrom": 1.088}
{"bond": "C5-H18", "length_angstrom": 1.100}
{"bond": "C5-H19", "length_angstrom": 1.093}
{"bond": "C7-H20", "length_angstrom": 1.102}
{"bond": "Si8-H21", "length_angstrom": 1.477}
{"bond": "Si8-H22", "length_angstrom": 1.477}
{"bond": "Si8-H23", "length_angstrom": 1.470}

{"angle": "C1-C2-C3", "value_degrees": 109.6}
{"angle": "C1-C2-C4", "value_degrees": 109.7}
{"angle": "C1-C2-C5", "value_degrees": 107.7}
{"angle": "C3-C2-C4", "value_degrees": 109.9}
{"angle": "C3-C2-C5", "value_degrees": 109.7}
{"angle": "C4-C2-C5", "value_degrees": 110.1}
{"angle": "C2-C5-N6", "value_degrees": 111.9}
{"angle": "C5-N6-C7", "value_degrees": 117.7}
{"angle": "N6-C7-Si8", "value_degrees": 119.5}

### CC(C)(C)C/N=C\[SiH3]

{"bond": "C1-C2", "length_angstrom": 1.526}
{"bond": "C2-C3", "length_angstrom": 1.526}
{"bond": "C2-C4", "length_angstrom": 1.525}
{"bond": "C2-C5", "length_angstrom": 1.534}
{"bond": "C5-N6", "length_angstrom": 1.449}
{"bond": "N6=C7", "length_angstrom": 1.277}
{"bond": "C7-Si8", "length_angstrom": 1.897}
{"bond": "C1-H9", "length_angstrom": 1.092}
{"bond": "C1-H10", "length_angstrom": 1.090}
{"bond": "C1-H11", "length_angstrom": 1.091}
{"bond": "C3-H12", "length_angstrom": 1.090}
{"bond": "C3-H13", "length_angstrom": 1.091}
{"bond": "C3-H14", "length_angstrom": 1.091}
{"bond": "C4-H15", "length_angstrom": 1.091}
{"bond": "C4-H16", "length_angstrom": 1.088}
{"bond": "C4-H17", "length_angstrom": 1.091}
{"bond": "C5-H18", "length_angstrom": 1.100}
{"bond": "C5-H19", "length_angstrom": 1.093}
{"bond": "C7-H20", "length_angstrom": 1.092}
{"bond": "Si8-H21", "length_angstrom": 1.476}
{"bond": "Si8-H22", "length_angstrom": 1.476}
{"bond": "Si8-H23", "length_angstrom": 1.475}

{"angle": "C1-C2-C3", "value_degrees": 109.6}
{"angle": "C1-C2-C4", "value_degrees": 110.0}
{"angle": "C1-C2-C5", "value_degrees": 109.7}
{"angle": "C3-C2-C4", "value_degrees": 109.7}
{"angle": "C3-C2-C5", "value_degrees": 107.6}
{"angle": "C4-C2-C5", "value_degrees": 110.1}
{"angle": "C2-C5-N6", "value_degrees": 111.9}
{"angle": "C5-N6-C7", "value_degrees": 118.7}
{"angle": "N6-C7-Si8", "value_degrees": 128.5}

### OCn1nnc(O)c1OCCl

{"bond": "O1-C2", "length_angstrom": 1.392}
{"bond": "C2-N3", "length_angstrom": 1.451}
{"bond": "N3:N4", "length_angstrom": 1.336}
{"bond": "N4:N5", "length_angstrom": 1.314}
{"bond": "N5:C6", "length_angstrom": 1.345}
{"bond": "C6-O7", "length_angstrom": 1.348}
{"bond": "C6:C8", "length_angstrom": 1.369}
{"bond": "C8-O9", "length_angstrom": 1.357}
{"bond": "O9-C10", "length_angstrom": 1.397}
{"bond": "C10-Cl11", "length_angstrom": 1.793}
{"bond": "C8:N3", "length_angstrom": 1.355}
{"bond": "O1-H12", "length_angstrom": 0.962}
{"bond": "C2-H13", "length_angstrom": 1.084}
{"bond": "C2-H14", "length_angstrom": 1.090}
{"bond": "O7-H15", "length_angstrom": 0.963}
{"bond": "C10-H16", "length_angstrom": 1.086}
{"bond": "C10-H17", "length_angstrom": 1.082}

{"angle": "O1-C2-N3", "value_degrees": 112.7}
{"angle": "C2-N3-N4", "value_degrees": 121.6}
{"angle": "C2-N3-C8", "value_degrees": 127.6}
{"angle": "N4-N3-C8", "value_degrees": 110.6}
{"angle": "N3-N4-N5", "value_degrees": 107.4}
{"angle": "N4-N5-C6", "value_degrees": 109.0}
{"angle": "N5-C6-O7", "value_degrees": 123.8}
{"angle": "N5-C6-C8", "value_degrees": 108.8}
{"angle": "O7-C6-C8", "value_degrees": 127.4}
{"angle": "C6-C8-O9", "value_degrees": 134.0}
{"angle": "C6-C8-N3", "value_degrees": 104.3}
{"angle": "O9-C8-N3", "value_degrees": 121.7}
{"angle": "C8-O9-C10", "value_degrees": 114.2}
{"angle": "O9-C10-Cl11", "value_degrees": 111.4}

### C=C[C@H]1C(=O)OC[C@H]1OC(C)=O

{"bond": "C1=C2", "length_angstrom": 1.331}
{"bond": "C2-C3", "length_angstrom": 1.492}
{"bond": "C3-C4", "length_angstrom": 1.526}
{"bond": "C4=O5", "length_angstrom": 1.193}
{"bond": "C4-O6", "length_angstrom": 1.358}
{"bond": "O6-C7", "length_angstrom": 1.435}
{"bond": "C7-C8", "length_angstrom": 1.520}
{"bond": "C8-O9", "length_angstrom": 1.433}
{"bond": "O9-C10", "length_angstrom": 1.352}
{"bond": "C10-C11", "length_angstrom": 1.497}
{"bond": "C10=O12", "length_angstrom": 1.203}
{"bond": "C8-C3", "length_angstrom": 1.522}
{"bond": "C1-H13", "length_angstrom": 1.080}
{"bond": "C1-H14", "length_angstrom": 1.082}
{"bond": "C2-H15", "length_angstrom": 1.082}
{"bond": "C3-H16", "length_angstrom": 1.094}
{"bond": "C7-H17", "length_angstrom": 1.090}
{"bond": "C7-H18", "length_angstrom": 1.084}
{"bond": "C8-H19", "length_angstrom": 1.086}
{"bond": "C11-H20", "length_angstrom": 1.088}
{"bond": "C11-H21", "length_angstrom": 1.088}
{"bond": "C11-H22", "length_angstrom": 1.084}

{"angle": "C1-C2-C3", "value_degrees": 123.0}
{"angle": "C2-C3-C4", "value_degrees": 114.1}
{"angle": "C2-C3-C8", "value_degrees": 117.1}
{"angle": "C4-C3-C8", "value_degrees": 101.9}
{"angle": "C3-C4-O5", "value_degrees": 128.2}
{"angle": "C3-C4-O6", "value_degrees": 109.1}
{"angle": "O5-C4-O6", "value_degrees": 122.8}
{"angle": "C4-O6-C7", "value_degrees": 110.4}
{"angle": "O6-C7-C8", "value_degrees": 105.4}
{"angle": "C7-C8-O9", "value_degrees": 110.6}
{"angle": "C7-C8-C3", "value_degrees": 101.6}
{"angle": "O9-C8-C3", "value_degrees": 107.2}
{"angle": "C8-O9-C10", "value_degrees": 115.0}
{"angle": "O9-C10-C11", "value_degrees": 110.9}